Bond lengths and angles, calculated (isolated molecules, atoms numbered as in the SMILES, hydrogens last):

CC(=O)N[C@H]1CCC[C@](CSc2ncncn2)(C(C)=O)[C@H]1C(=O)O

bond: length (Å)
C1-C2: 1.507
C2=O3: 1.222
C2-N4: 1.358
N4-C5: 1.450
C5-C6: 1.520
C6-C7: 1.525
C7-C8: 1.527
C8-C9: 1.530
C9-C10: 1.543
C10-S11: 1.809
S11-C12: 1.745
C12:N13: 1.333
N13:C14: 1.332
C14:N15: 1.329
N15:C16: 1.336
C16:N17: 1.325
C9-C18: 1.544
C18-C19: 1.510
C18=O20: 1.210
C9-C21: 1.550
C21-C22: 1.512
C22=O23: 1.205
C22-O24: 1.350
C21-C5: 1.538
N17:C12: 1.340

angle: value (degrees)
C1-C2-O3: 122.2
C1-C2-N4: 116.2
O3-C2-N4: 121.6
C2-N4-C5: 121.0
N4-C5-C6: 111.1
N4-C5-C21: 110.5
C6-C5-C21: 113.5
C5-C6-C7: 110.2
C6-C7-C8: 112.0
C7-C8-C9: 112.9
C8-C9-C10: 110.9
C8-C9-C18: 110.8
C8-C9-C21: 110.5
C10-C9-C18: 107.7

CC(=O)N[C@H]1CCC[C@](CSc2ncncn2)(C(C)=O)[C@@H]1C(=O)O

bond: length (Å)
C1-C2: 1.508
C2=O3: 1.217
C2-N4: 1.365
N4-C5: 1.451
C5-C6: 1.521
C6-C7: 1.520
C7-C8: 1.526
C8-C9: 1.542
C9-C10: 1.545
C10-S11: 1.807
S11-C12: 1.745
C12:N13: 1.333
N13:C14: 1.332
C14:N15: 1.329
N15:C16: 1.336
C16:N17: 1.325
C9-C18: 1.553
C18-C19: 1.506
C18=O20: 1.212
C9-C21: 1.559
C21-C22: 1.512
C22=O23: 1.202
C22-O24: 1.349
C21-C5: 1.529
N17:C12: 1.341

angle: value (degrees)
C1-C2-O3: 122.4
C1-C2-N4: 115.4
O3-C2-N4: 122.2
C2-N4-C5: 121.1
N4-C5-C6: 112.1
N4-C5-C21: 108.3
C6-C5-C21: 111.0
C5-C6-C7: 110.2
C6-C7-C8: 110.8
C7-C8-C9: 116.5
C8-C9-C10: 109.7
C8-C9-C18: 111.5
C8-C9-C21: 110.5
C10-C9-C18: 104.7

CC(=O)N[C@H]1CCC[C@H](Cl)C[C@H]1[C@H](N)Cl

bond: length (Å)
C1-C2: 1.504
C2=O3: 1.224
C2-N4: 1.357
N4-C5: 1.453
C5-C6: 1.530
C6-C7: 1.529
C7-C8: 1.530
C8-C9: 1.525
C9-Cl10: 1.805
C9-C11: 1.520
C11-C12: 1.530
C12-C13: 1.531
C13-N14: 1.403
C13-Cl15: 1.885
C12-C5: 1.539

angle: value (degrees)
C1-C2-O3: 121.8
C1-C2-N4: 115.6
O3-C2-N4: 122.6
C2-N4-C5: 122.1
N4-C5-C6: 110.5
N4-C5-C12: 113.0
C6-C5-C12: 113.9
C5-C6-C7: 117.7
C6-C7-C8: 112.5
C7-C8-C9: 114.4
C8-C9-Cl10: 108.1
C8-C9-C11: 116.4
Cl10-C9-C11: 109.3
C9-C11-C12: 115.5

CC(=O)N[C@H]1CCC[C@H](/N=C/c2cccs2)N1

bond: length (Å)
C1-C2: 1.508
C2=O3: 1.222
C2-N4: 1.356
N4-C5: 1.466
C5-C6: 1.520
C6-C7: 1.525
C7-C8: 1.523
C8-C9: 1.525
C9-N10: 1.450
N10=C11: 1.274
C11-C12: 1.458
C12:C13: 1.373
C13:C14: 1.415
C14:C15: 1.370
C15:S16: 1.706
C9-N17: 1.456
N17-C5: 1.451
S16:C12: 1.720

angle: value (degrees)
C1-C2-O3: 122.0
C1-C2-N4: 116.4
O3-C2-N4: 121.6
C2-N4-C5: 120.6
N4-C5-C6: 109.2
N4-C5-N17: 113.6
C6-C5-N17: 110.3
C5-C6-C7: 111.2
C6-C7-C8: 110.0
C7-C8-C9: 111.2
C8-C9-N10: 107.9
C8-C9-N17: 109.3
N10-C9-N17: 114.3
C9-N10-C11: 119.4

CC(=O)N[C@H]1CCC[C@H](/N=C\c2cccs2)N1

bond: length (Å)
C1-C2: 1.510
C2=O3: 1.219
C2-N4: 1.360
N4-C5: 1.446
C5-C6: 1.520
C6-C7: 1.522
C7-C8: 1.525
C8-C9: 1.527
C9-N10: 1.458
N10=C11: 1.276
C11-C12: 1.467
C12:C13: 1.379
C13:C14: 1.416
C14:C15: 1.368
C15:S16: 1.702
C9-N17: 1.456
N17-C5: 1.461
S16:C12: 1.727

angle: value (degrees)
C1-C2-O3: 121.8
C1-C2-N4: 115.5
O3-C2-N4: 122.7
C2-N4-C5: 122.4
N4-C5-C6: 112.2
N4-C5-N17: 106.3
C6-C5-N17: 109.5
C5-C6-C7: 110.3
C6-C7-C8: 109.9
C7-C8-C9: 111.2
C8-C9-N10: 109.9
C8-C9-N17: 109.8
N10-C9-N17: 110.2
C9-N10-C11: 121.0

CC(=O)N[C@H]1CCC[C@@H](/N=C/c2cccs2)N1

bond: length (Å)
C1-C2: 1.510
C2=O3: 1.222
C2-N4: 1.354
N4-C5: 1.462
C5-C6: 1.523
C6-C7: 1.523
C7-C8: 1.524
C8-C9: 1.524
C9-N10: 1.469
N10=C11: 1.273
C11-C12: 1.450
C12:C13: 1.373
C13:C14: 1.418
C14:C15: 1.367
C15:S16: 1.711
C9-N17: 1.449
N17-C5: 1.451
S16:C12: 1.720

angle: value (degrees)
C1-C2-O3: 121.9
C1-C2-N4: 115.5
O3-C2-N4: 122.7
C2-N4-C5: 121.6
N4-C5-C6: 111.5
N4-C5-N17: 112.0
C6-C5-N17: 109.8
C5-C6-C7: 110.9
C6-C7-C8: 109.8
C7-C8-C9: 111.5
C8-C9-N10: 109.2
C8-C9-N17: 109.9
N10-C9-N17: 111.8
C9-N10-C11: 117.3